Computed reaction thermochemistry (isolated molecules, 298.15 K, ±1.7 to 4 kJ/mol)

reaction,type,ΔH (kJ/mol),ΔG (kJ/mol),log10 K
CS(=O)CN → CS(=O)C=N + [H][H] (hydrogen),reverse of the hydrogenation of the C=N bond,106,71,-12.4
C=CC=COC(C)=O + O (water) → CC(=O)OC=CCCO,reverse of the loss of water,-23,24,-4.3
Nc1cccc(C(=O)O)c1 + OCC(F)(F)F → Nc1cccc(C(=O)OCC(F)(F)F)c1 + O (water),reverse of the hydrolysis of the C(=O)-O bond,-9,-1,0.2
O=C(O)C1CC(Cl)(C(F)(F)F)C(=O)O1 + Cl (hydrogen chloride) → O=C(O)C1CC(C(F)(F)F)C(=O)O1 + ClCl (chlorine),reverse of the chlorination of a saturated carbon,92,88,-15.4
CC(=O)O (acetic acid) + CSc1cocc1O → CSc1cocc1OC(C)=O + O (water),reverse of the hydrolysis of the C(=O)-O bond,-4,3,-0.5
COP(OC)OC(Cl)B(O)O + Cl (hydrogen chloride) → COP(OC)OCB(O)O + ClCl (chlorine),reverse of the chlorination of a saturated carbon,127,123,-21.5